Bond dissociation enthalpy by substituent (calculated, isolated molecules, 298.15 K, ±2 kJ/mol):

substituent: molecule, product, bond dissociation enthalpy (kJ/mol)
- methoxy: COc1ccc(OC(C)=O)cc1, COc1c[c]c(OC(C)=O)cc1 + [H], 475
- mercapto: CC(=O)Oc1ccc(S)cc1, CC(=O)Oc1[c]cc(S)cc1 + [H], 475
- phenyl: CC(=O)Oc1ccc(-c2ccccc2)cc1, CC(=O)Oc1[c]cc(-c2ccccc2)cc1 + [H], 475
- vinyl: C=Cc1ccc(OC(C)=O)cc1, C=Cc1c[c]c(OC(C)=O)cc1 + [H], 475
- benzyl: CC(=O)Oc1ccc(Cc2ccccc2)cc1, CC(=O)Oc1[c]cc(Cc2ccccc2)cc1 + [H], 475
- cyano: CC(=O)Oc1ccc(C#N)cc1, CC(=O)Oc1[c]cc(C#N)cc1 + [H], 476
- ethyl: CCc1ccc(OC(C)=O)cc1, CCc1c[c]c(OC(C)=O)cc1 + [H], 476
- carbamoyl: CC(=O)Oc1ccc(C(N)=O)cc1, CC(=O)Oc1[c]cc(C(N)=O)cc1 + [H], 476
- 4-pyridyl: CC(=O)Oc1ccc(-c2ccncc2)cc1, CC(=O)Oc1[c]cc(-c2ccncc2)cc1 + [H], 476
- hydroxymethyl: CC(=O)Oc1ccc(CO)cc1, CC(=O)Oc1[c]cc(CO)cc1 + [H], 476
- oxiranyl: CC(=O)Oc1ccc(C2CO2)cc1, CC(=O)Oc1[c]cc(C2CO2)cc1 + [H], 476
- chloromethyl: CC(=O)Oc1ccc(CCl)cc1, CC(=O)Oc1[c]cc(CCl)cc1 + [H], 476
- acetoxy: CC(=O)Oc1ccc(OC(C)=O)cc1, CC(=O)Oc1[c]cc(OC(C)=O)cc1 + [H], 477
- H: CC(=O)Oc1ccccc1, CC(=O)Oc1[c]cccc1 + [H], 477
- methylsulfonyl: CC(=O)Oc1ccc(S(C)(=O)=O)cc1, CC(=O)Oc1[c]cc(S(C)(=O)=O)cc1 + [H], 477
- bromo: CC(=O)Oc1ccc(Br)cc1, CC(=O)Oc1[c]cc(Br)cc1 + [H], 481